Proton affinity by substituent, calculated (isolated molecules, 298.15 K, machine-learned potential, ±2 kJ/mol):

| substituent | molecule | product | proton affinity (kJ/mol) |
| --- | --- | --- | --- |
| cyano | N#CN1CCN(C=O)CC1 | N#C[NH+]1CCN(C=O)CC1 | 779 |
| isopropyl | CC(C)N1CCN(C=O)CC1 | CC(C)[NH+]1CCN(C=O)CC1 | 950 |
| hydroxymethyl | O=CN1CCN(CO)CC1 | O=CN1CC[NH+](CO)CC1 | 916 |
| H | O=CN1CCNCC1 | O=CN1CC[NH2+]CC1 | 908 |
| nitro | O=CN1CCN([N+](=O)[O-])CC1 | O=CN1CC[NH+]([N+](=O)[O-])CC1 | 798 |
| ethyl | CCN1CCN(C=O)CC1 | CC[NH+]1CCN(C=O)CC1 | 938 |
| methylthio | CSN1CCN(C=O)CC1 | CS[NH+]1CCN(C=O)CC1 | 893 |
| tert-butyl | CC(C)(C)N1CCN(C=O)CC1 | CC(C)(C)[NH+]1CCN(C=O)CC1 | 955 |
| trifluoromethyl | O=CN1CCN(C(F)(F)F)CC1 | O=CN1CC[NH+](C(F)(F)F)CC1 | 829 |
| acetamido | CC(=O)NN1CCN(C=O)CC1 | CC(=O)N[NH+]1CCN(C=O)CC1 | 913 |
| fluoro | O=CN1CCN(F)CC1 | O=CN1CC[NH+](F)CC1 | 841 |
| dimethylamino | CN(C)N1CCN(C=O)CC1 | CN(C)[NH+]1CCN(C=O)CC1 | 925 |